# Heats of reaction (computed, isolated molecules, 298.15 K, ±4 kJ/mol)

| reaction | type | ΔH (kJ/mol) | ΔG (kJ/mol) |
| --- | --- | --- | --- |
| CC(=O)Nc1cc(-c2ccccc2)cnc1[N+](=O)[O-] + water, O = CC(=O)Nc1cncc(-c2ccccc2)c1 + nitric acid, O[N+](=O)[O-] | reverse of the nitration of the aromatic ring with nitric acid | 126.0 | 118.5 |
| O=C(CCl)Nc1cncc(-c2ccccc2)c1 + hydrogen chloride, Cl = CC(=O)Nc1cncc(-c2ccccc2)c1 + chlorine, ClCl | reverse of the chlorination of a saturated carbon | 111.9 | 106.3 |
| C[Si](C)(C)c1c2cc(O)ccc2cn1CCl + hydrogen bromide, Br = C[Si](C)(C)c1c2cc(O)ccc2cn1CBr + hydrogen chloride, Cl | reverse of the exchange of bromine for chlorine | -9.8 | -9.1 |
| C[Si](C)(C)c1c2cc(O)cc([N+](=O)[O-])c2cn1CBr + water, O = C[Si](C)(C)c1c2cc(O)ccc2cn1CBr + nitric acid, O[N+](=O)[O-] | reverse of the nitration of the aromatic ring with nitric acid | 130.1 | 123.3 |
| Fc1c(Cl)ccc2ccc(C(F)(F)F)cc12 + hydrogen chloride, Cl = Fc1cccc2ccc(C(F)(F)F)cc12 + chlorine, ClCl | reverse of the chlorination of the aromatic ring | 110.4 | 108.3 |
| O=[N+]([O-])c1cc(C(F)(F)F)cc2c(F)cccc12 + water, O = Fc1cccc2ccc(C(F)(F)F)cc12 + nitric acid, O[N+](=O)[O-] | reverse of the nitration of the aromatic ring with nitric acid | 102.2 | 96.3 |